Enthalpies of isomers, computed (isolated molecules, 298.15 K)

C5H10O2S (±0.8 kJ/mol)

isomer	ΔH relative to the lowest isomer listed (kJ/mol)
COC/C=C/[S@](C)=O	0.0
COC/C=C\[S@](C)=O	15.3

C14H19FN4O2S (±1.3 kJ/mol)

isomer	ΔH relative to the lowest isomer listed (kJ/mol)
NCC[C@H]1C[C@H]2CCS[C@@]2(C(=O)c2nnc(C=O)[nH]2)[C@H](F)C1	0.0
NCC[C@H]1C[C@H]2CCS[C@@]2(C(=O)c2nnc(C=O)[nH]2)[C@@H](F)C1	15.8
NCC[C@H]1C[C@@H]2CCS[C@]2(C(=O)c2nnc(C=O)[nH]2)[C@H](F)C1	17.1
NCC[C@H]1C[C@H]2CCS[C@]2(C(=O)c2nnc(C=O)[nH]2)[C@@H](F)C1	33.1

C8H12O5S (±1 kJ/mol)

isomer	ΔH relative to the lowest isomer listed (kJ/mol)
C=C(CO/C=C\CC(=O)O)S(C)(=O)=O	0.0
C=C(CO/C=C/CC(=O)O)S(C)(=O)=O	3.9

C13H11ClOS2 (±3 kJ/mol)

isomer	ΔH relative to the lowest isomer listed (kJ/mol)
O=C(Cc1ccc(Cl)cc1)SCc1cccs1	0.0
O=C(Cc1cccs1)SCc1ccc(Cl)cc1	0.6
S=C(Cc1cccs1)OCc1ccc(Cl)cc1	56.3

C10H13N3OS (±3 kJ/mol)

isomer	ΔH relative to the lowest isomer listed (kJ/mol)
CC(=O)CNC(=S)Nc1ccc(N)cc1	0.0
CC(=O)NNC(=S)Nc1ccc(C)cc1	46.8
CC(=O)NNC(=S)NCc1ccccc1	57.2

C20H32O2Si (±1.4 kJ/mol)

isomer	ΔH relative to the lowest isomer listed (kJ/mol)
CC[C@H](C)c1cc(OC)cc2c1[C@H]([Si](C)(C)C)CC[C@@H]2C(C)=O	0.0
CC[C@H](C)c1cc(OC)cc2c1[C@H]([Si](C)(C)C)CC[C@H]2C(C)=O	0.1
CC[C@H](C)c1cc(OC)cc2c1[C@@H]([Si](C)(C)C)CC[C@@H]2C(C)=O	0.6
CC[C@H](C)c1cc(OC)cc2c1[C@@H]([Si](C)(C)C)CC[C@H]2C(C)=O	7.5